Computed conformers (isolated molecules, atoms numbered as in the SMILES, hydrogens last, ±0.1 kcal/mol)

O=C(O[C@@]12CCCC[C@@H]1CCCN2)[C@@H]1CN[C@H]2CNCS[C@H]21

conformer	shape	ΔE (kcal/mol)
1	O1-C2-O3-C4 1°; C2-O3-C4-C5 -66°; O1-C2-C14-C15 8°; O3 on C4 equatorial; N13 on C4 axial; C10 on C9 equatorial; O3 on C4 axial; C5 on C4 equatorial; C8 on C9 axial; N16 on C17 axial; C14 on C22 equatorial	0.00
2	O1-C2-O3-C4 -1°; C2-O3-C4-C5 -64°; O1-C2-C14-C15 -115°; O3 on C4 equatorial; N13 on C4 axial; C10 on C9 equatorial; O3 on C4 axial; C5 on C4 equatorial; C8 on C9 axial; N16 on C17 axial; C14 on C22 equatorial	4.19
3	O1-C2-O3-C4 -8°; C2-O3-C4-C5 54°; O1-C2-C14-C15 103°; O3 on C4 axial; N13 on C4 equatorial; C10 on C9 axial; O3 on C4 equatorial; C5 on C4 axial; C8 on C9 equatorial; N16 on C17 axial; C14 on C22 equatorial	5.61
4	O1-C2-O3-C4 -6°; C2-O3-C4-C5 56°; O1-C2-C14-C15 20°; O3 on C4 equatorial; N13 on C4 axial; C10 on C9 equatorial; O3 on C4 axial; C5 on C4 equatorial; C8 on C9 axial; N16 on C17 axial; C14 on C22 equatorial	5.62
5	O1-C2-O3-C4 -5°; C2-O3-C4-C5 58°; O1-C2-C14-C15 41°; O3 on C4 equatorial; N13 on C4 axial; C10 on C9 equatorial; O3 on C4 axial; C5 on C4 equatorial; C8 on C9 axial; N16 on C17 axial; C14 on C22 equatorial	5.63

O=C(O[C@@]12CCCC[C@@H]1CCCN2)[C@H]1CN[C@@H]2CNCS[C@@H]12

conformer	shape	ΔE (kcal/mol)
1	O1-C2-O3-C4 3°; C2-O3-C4-C5 69°; O1-C2-C14-C15 136°; hydrogen bond N13-H···O1 2.24 Å	0.00
2	O1-C2-O3-C4 -9°; C2-O3-C4-C5 71°; O1-C2-C14-C15 121°; O3 on C4 axial; N13 on C4 equatorial; C10 on C9 axial; O3 on C4 equatorial; C5 on C4 axial; C8 on C9 equatorial; N16 on C17 equatorial; C14 on C22 equatorial; hydrogen bond N13-H···O1 2.17 Å	2.37
3	O1-C2-O3-C4 -2°; C2-O3-C4-C5 70°; O1-C2-C14-C15 140°; hydrogen bond N13-H···O1 2.13 Å	3.48
4	O1-C2-O3-C4 1°; C2-O3-C4-C5 71°; O1-C2-C14-C15 146°; hydrogen bond N13-H···O1 2.14 Å	4.36
5	O1-C2-O3-C4 4°; C2-O3-C4-C5 67°; O1-C2-C14-C15 134°; hydrogen bond N13-H···O1 2.24 Å	5.29

O=C(O[C@@]12CCCC[C@H]1CCN2)c1nnc[nH]1

conformer	shape	ΔE (kcal/mol)
1	O1-C2-O3-C4 0°; C2-O3-C4-C5 73°; O1-C2-C13-N14 180°; O3 on C4 axial; N12 on C4 equatorial; C10 on C9 equatorial; hydrogen bond N12-H···O1 2.28 Å	0.00
2	O1-C2-O3-C4 -1°; C2-O3-C4-C5 74°; O1-C2-C13-N14 0°; O3 on C4 axial; N12 on C4 equatorial; C10 on C9 equatorial; hydrogen bond N12-H···O1 2.26 Å	2.81
3	O1-C2-O3-C4 -8°; C2-O3-C4-C5 71°; O1-C2-C13-N14 180°; O3 on C4 axial; N12 on C4 equatorial; C10 on C9 equatorial	3.72

O=C(O[C@@]12CCCC[C@@H]1NCSC2)[C@H]1CC[C@H]2NCCC[C@H]2C1

conformer	shape	ΔE (kcal/mol)
1	O1-C2-O3-C4 -5°; C2-O3-C4-C5 70°; O1-C2-C14-C15 135°	0.00
2	O1-C2-O3-C4 -4°; C2-O3-C4-C5 69°; O1-C2-C14-C15 -172°	0.01
3	O1-C2-O3-C4 -6°; C2-O3-C4-C5 69°; O1-C2-C14-C15 -121°	0.29
4	O1-C2-O3-C4 4°; C2-O3-C4-C5 -179°; O1-C2-C14-C15 -145°	1.48
5	O1-C2-O3-C4 -2°; C2-O3-C4-C5 63°; O1-C2-C14-C15 -12°	1.88

O=C(O[C@@]12CCCC[C@H]1NCSC2)[C@H]1CC[C@@H]2NCCC[C@@H]2C1

conformer	shape	ΔE (kcal/mol)
1	O1-C2-O3-C4 -4°; C2-O3-C4-C5 67°; O1-C2-C14-C15 -118°	0.00
2	O1-C2-O3-C4 -1°; C2-O3-C4-C5 67°; O1-C2-C14-C15 -5°	1.42
3	O1-C2-O3-C4 -2°; C2-O3-C4-C5 68°; O1-C2-C14-C15 -145°	2.89
4	O1-C2-O3-C4 -8°; C2-O3-C4-C5 68°; O1-C2-C14-C15 137°	5.04
5	O1-C2-O3-C4 -6°; C2-O3-C4-C5 68°; O1-C2-C14-C15 18°	6.76

O=C(O[C@@]12CCCCC[C@@H]1CCCC2)c1ccc(/C=N\O)s1

conformer	shape	ΔE (kcal/mol)
1	O1-C2-O3-C4 -3°; C2-O3-C4-C5 68°; O1-C2-C15-C16 -1°; C17-C18-C19-N20 -179°; C19-N20-O21-H45 180°; O3 on C4 axial; C5 on C4 equatorial; C9 on C10 axial	0.00
2	O1-C2-O3-C4 -3°; C2-O3-C4-C5 68°; O1-C2-C15-C16 179°; C17-C18-C19-N20 180°; C19-N20-O21-H45 -180°; O3 on C4 axial; C5 on C4 equatorial; C9 on C10 axial	0.69
3	O1-C2-O3-C4 -2°; C2-O3-C4-C5 68°; O1-C2-C15-C16 0°; C17-C18-C19-N20 1°; C19-N20-O21-H45 -180°; O3 on C4 axial; C5 on C4 equatorial; C9 on C10 axial	1.32
4	O1-C2-O3-C4 1°; C2-O3-C4-C5 66°; O1-C2-C15-C16 1°; C17-C18-C19-N20 -1°; C19-N20-O21-H45 -180°	3.47
5	O1-C2-O3-C4 1°; C2-O3-C4-C5 -58°; O1-C2-C15-C16 2°; C17-C18-C19-N20 1°; C19-N20-O21-H45 180°; O3 on C4 axial; C5 on C4 equatorial; C9 on C10 axial	3.87